## Electron affinities of radicals (calculated, gas phase, 298.15 K, from a machine-learned potential, ±0.4 kcal/mol)

radical,anion,electron affinity (kcal/mol)
C#CCC=CC[S],C#CCC=CC[S-],50.7
[C]#CCC=CCS,[C-]#CCC=CCS,70.8